# Electron affinities of radicals (computed, isolated molecules, 298.15 K, ±2 kJ/mol)

radical	anion	electron affinity (kJ/mol)
CC(C)CC([NH])CC=O	CC(C)CC([NH-])CC=O	133.0
C[C](CC=O)C(N)=O	C[C-](CC=O)C(N)=O	172.5
CC([CH]C=O)C1CCC1	CC([CH-]C=O)C1CCC1	173.9
CC(C)C[C](CC=O)S(C)=O	CC(C)C[C-](CC=O)S(C)=O	175.7
CC([CH]C=O)CC1CC1	CC([CH-]C=O)CC1CC1	176.2
CC(C)C(C)[CH]C=O	CC(C)C(C)[CH-]C=O	178.9
CC([CH]C=O)C(C)(C)C	CC([CH-]C=O)C(C)(C)C	180.4
CC(C)CC([CH]C=O)Cc1ccccc1	CC(C)CC([CH-]C=O)Cc1ccccc1	196.7
[CH2]S(=O)C(CC=O)CC(C)C	[CH2-]S(=O)C(CC=O)CC(C)C	198.6
CC(C)CC(N)[CH]C=O	CC(C)CC(N)[CH-]C=O	200.1
CC([CH]C=O)C1CO1	CC([CH-]C=O)C1CO1	201.1
CC([CH]C(=O)O)CC=O	CC([CH-]C(=O)O)CC=O	202.0
CC([CH]C=O)C(F)(F)F	CC([CH-]C=O)C(F)(F)F	217.5
CC([CH]C=O)B(O)O	CC([CH-]C=O)B(O)O	229.0
CC([CH]C=O)C(N)=O	CC([CH-]C=O)C(N)=O	237.8
CC(C)CC([CH]C=O)S(C)=O	CC(C)CC([CH-]C=O)S(C)=O	251.9
CC(CC=O)C([NH])=O	CC(CC=O)C([NH-])=O	302.7
CC(CC=O)B([O])O	CC(CC=O)B([O-])O	318.1
CC(CC=O)CC([O])=O	CC(CC=O)CC(=O)[O-]	353.8